Conformers, calculated (isolated molecules, atoms numbered as in the SMILES, hydrogens last, from a machine-learned potential, ±0.004 eV):

c1cc2[nH]c(OC[C@]34CCCC[C@@]35CCCC[C@H]5CS4)nc2nn1:

conformer	shape	ΔE (eV)
1	N4-C5-O6-C7 167°; C5-O6-C7-C8 -102°; O6-C7-C8-C9 -72°; C7 on C8 axial; S20 on C8 equatorial; C14 on C13 axial; C18 on C13 equatorial; C12 on C13 axial; C8 on C13 equatorial; C19 on C18 axial	0.000
2	N4-C5-O6-C7 177°; C5-O6-C7-C8 -179°; O6-C7-C8-C9 -56°; C7 on C8 axial; S20 on C8 equatorial; C14 on C13 axial; C18 on C13 equatorial; C12 on C13 axial; C8 on C13 equatorial; C19 on C18 axial	0.034
3	N4-C5-O6-C7 180°; C5-O6-C7-C8 -121°; O6-C7-C8-C9 -168°; C7 on C8 axial; S20 on C8 equatorial; C14 on C13 axial; C18 on C13 equatorial; C12 on C13 axial; C8 on C13 equatorial; C19 on C18 axial	0.083
4	N4-C5-O6-C7 -178°; C5-O6-C7-C8 -179°; O6-C7-C8-C9 -171°; C7 on C8 axial; S20 on C8 equatorial; C14 on C13 axial; C18 on C13 equatorial; C12 on C13 axial; C8 on C13 equatorial; C19 on C18 axial	0.113

c1cc2[nH]c(OC[C@]34CCCC[C@@]35CCCC[C@@H]5CS4)nc2nn1:

conformer	shape	ΔE (eV)
1	N4-C5-O6-C7 169°; C5-O6-C7-C8 -110°; O6-C7-C8-C9 -68°	0.000
2	N4-C5-O6-C7 176°; C5-O6-C7-C8 -177°; O6-C7-C8-C9 -63°	0.057
3	N4-C5-O6-C7 177°; C5-O6-C7-C8 127°; O6-C7-C8-C9 -68°	0.066

Cc1ccc([C@@H]2CC[C@H](CF)CC2)cc1:

conformer	shape	ΔE (eV)
1	C4-C5-C6-C7 -119°; C8-C9-C10-F11 60°; C5 on C6 equatorial; C10 on C9 axial	0.000
2	C4-C5-C6-C7 -118°; C8-C9-C10-F11 -64°; C5 on C6 equatorial; C10 on C9 axial	0.036
3	C4-C5-C6-C7 -125°; C8-C9-C10-F11 173°	0.187
4	C4-C5-C6-C7 -116°; C8-C9-C10-F11 -60°	0.228
5	C4-C5-C6-C7 -124°; C8-C9-C10-F11 59°	0.240